Proton affinities (calculated, gas phase, 298.15 K, ±0.5 kcal/mol)

**CS(=O)(=O)C=CCCN**

{"ion_formed": "CS(=O)(=O)C=CCC[NH3+]", "atom": "N", "proton_affinity_kcal_per_mol": 228.9}

**CS(=O)(=O)C=CCF**

{"ion_formed": "CS(=O)(=[OH+])C=CCF", "atom": "O", "proton_affinity_kcal_per_mol": 193.3}

**CS(=O)(=O)C=CCN**

{"ion_formed": "CS(=O)(=O)C=CC[NH3+]", "atom": "N", "proton_affinity_kcal_per_mol": 221.6}
{"ion_formed": "CS(=O)(=[OH+])C=CCN", "atom": "O", "proton_affinity_kcal_per_mol": 200.4}